Computed geometry of N#Cn1nnc(SCNC(=O)Nc2cccc3oncc23)c1O, C12H9N7O3S (gas phase, Å, at the energy minimum)

32
N#Cn1nnc(SCNC(=O)Nc2cccc3oncc23)c1O C12H9N7O3S
C -3.468 1.117 -0.755
H 5.544 -1.878 0.300
H 2.049 1.322 1.201
H -1.485 2.517 0.331
H -0.458 -1.775 1.473
C 0.584 0.838 -0.064
H 0.663 -0.975 -1.001
C -4.676 4.373 -0.492
O 0.022 1.924 0.061
C -1.073 0.040 -1.642
C 3.757 -0.703 0.456
O -2.339 3.009 0.401
C 1.764 -1.901 0.992
C -3.276 2.396 -0.280
C 4.482 -1.908 0.493
N 0.414 -3.633 1.522
S -2.480 -0.285 -0.507
H 4.424 -4.051 0.775
H -1.195 1.047 -2.032
N -4.671 1.085 -1.422
O 1.711 -4.119 1.303
N 0.192 -0.088 -0.974
C 3.875 -3.124 0.752
C 0.449 -2.344 1.345
N 1.673 0.532 0.705
C 2.505 -3.076 0.994
N -5.244 2.227 -1.389
H -1.098 -0.674 -2.459
H 4.267 0.222 0.226
C 2.395 -0.680 0.701
N -4.922 5.491 -0.326
N -4.386 3.075 -0.687

Rotational constants (GHz): 0.673, 0.109, 0.099